# Deprotonation enthalpy by substituent (computed, gas phase, 298.15 K, from a machine-learned potential, ±0.03 eV)

| substituent | molecule | product | deprotonation enthalpy (eV) |
| --- | --- | --- | --- |
| 2-hydroxyethyl | O=C(Cc1ccc(F)cc1)NCCCO | O=C(Cc1ccc(F)cc1)[N-]CCCO | 14.869 |
| dihydroxyboryl | O=C(Cc1ccc(F)cc1)NCB(O)O | O=C(Cc1ccc(F)cc1)[N-]CB(O)O | 14.908 |
| acetamido | CC(=O)NCNC(=O)Cc1ccc(F)cc1 | CC(=O)NC[N-]C(=O)Cc1ccc(F)cc1 | 14.993 |
| acetoxy | CC(=O)OCNC(=O)Cc1ccc(F)cc1 | CC(=O)OC[N-]C(=O)Cc1ccc(F)cc1 | 15.138 |
| methyl | CCNC(=O)Cc1ccc(F)cc1 | CC[N-]C(=O)Cc1ccc(F)cc1 | 15.360 |
| H | CNC(=O)Cc1ccc(F)cc1 | C[N-]C(=O)Cc1ccc(F)cc1 | 15.384 |